Electron affinities of radicals (computed, gas phase, 298.15 K, ±0.5 kcal/mol)

| radical | anion | electron affinity (kcal/mol) |
| --- | --- | --- |
| CC(C)C1=C[N]N=C1 | CC(C)c1cn[n-]c1 | 65.3 |